**Computed conformers (isolated molecules, atoms numbered as in the SMILES, hydrogens last, from a machine-learned potential, ±0.4 kJ/mol)**

CN(c1ccc2ccnnc2c1)[C@]12CC[C@H]3CCC[C@H]3[C@H]1CSS2:

{"conformer": "1", "shape": "C1-N2-C3-C4 61°; C1-N2-C13-C14 -167°", "energy_above_the_lowest_kj_per_mol": 0.0}
{"conformer": "2", "shape": "C1-N2-C3-C4 -77°; C1-N2-C13-C14 -60°; N2 on C13 axial; S24 on C13 equatorial; C17 on C16 axial; C19 on C20 equatorial; C22 on C21 axial", "energy_above_the_lowest_kj_per_mol": 0.3}
{"conformer": "3", "shape": "C1-N2-C3-C4 -53°; C1-N2-C13-C14 -52°; N2 on C13 axial; S24 on C13 equatorial; C17 on C16 axial; C19 on C20 equatorial; C22 on C21 axial", "energy_above_the_lowest_kj_per_mol": 2.2}
{"conformer": "4", "shape": "C1-N2-C3-C4 -113°; C1-N2-C13-C14 -166°", "energy_above_the_lowest_kj_per_mol": 2.6}
{"conformer": "5", "shape": "C1-N2-C3-C4 -99°; C1-N2-C13-C14 -167°", "energy_above_the_lowest_kj_per_mol": 4.3}

CN(c1ccc2ccnnc2c1)[C@]12CC[C@H]3CCC[C@H]3[C@@H]1CSS2:

{"conformer": "1", "shape": "C1-N2-C3-C4 -65°; C1-N2-C13-C14 -55°; N2 on C13 axial; S24 on C13 equatorial; C17 on C16 axial; C19 on C20 equatorial; C22 on C21 equatorial", "energy_above_the_lowest_kj_per_mol": 0.0}
{"conformer": "2", "shape": "C1-N2-C3-C4 52°; C1-N2-C13-C14 161°; N2 on C13 axial; S24 on C13 equatorial; C17 on C16 axial; C19 on C20 equatorial; C22 on C21 equatorial", "energy_above_the_lowest_kj_per_mol": 8.1}

CN(c1ccc2ccnnc2c1)[C@]12CC[C@H]3CCC[C@@H]3[C@H]1CSS2:

{"conformer": "1", "shape": "C1-N2-C3-C4 -54°; C1-N2-C13-C14 -54°", "energy_above_the_lowest_kj_per_mol": 0.0}
{"conformer": "2", "shape": "C1-N2-C3-C4 -42°; C1-N2-C13-C14 -79°; N2 on C13 equatorial; S24 on C13 axial; C17 on C16 equatorial; C19 on C20 equatorial; C22 on C21 equatorial", "energy_above_the_lowest_kj_per_mol": 1.5}
{"conformer": "3", "shape": "C1-N2-C3-C4 -56°; C1-N2-C13-C14 -56°; N2 on C13 equatorial; S24 on C13 axial; C17 on C16 equatorial; C19 on C20 equatorial; C22 on C21 equatorial", "energy_above_the_lowest_kj_per_mol": 2.2}

CN(c1ccc2ccnnc2c1)[C@H]1CCSCNC1:

{"conformer": "1", "shape": "C1-N2-C3-C4 175°; C1-N2-C13-C14 -63°", "energy_above_the_lowest_kj_per_mol": 0.0}
{"conformer": "2", "shape": "C1-N2-C3-C4 -173°; C1-N2-C13-C14 -64°", "energy_above_the_lowest_kj_per_mol": 0.4}
{"conformer": "3", "shape": "C1-N2-C3-C4 170°; C1-N2-C13-C14 -78°", "energy_above_the_lowest_kj_per_mol": 3.2}
{"conformer": "4", "shape": "C1-N2-C3-C4 170°; C1-N2-C13-C14 -78°", "energy_above_the_lowest_kj_per_mol": 7.1}
{"conformer": "5", "shape": "C1-N2-C3-C4 -172°; C1-N2-C13-C14 -51°", "energy_above_the_lowest_kj_per_mol": 10.3}